Geometry and vibrations (calculated, isolated molecules, Å, at the energy minimum)

OCC[C@@]1(CSc2cscn2)C[C@@H]([C@H](O)c2cnsn2)CN1, C13H18N4O2S3:

Vibrational wavenumbers, cm⁻¹: 15, 20, 30, 35, 37, 50, 80, 104, 113, 126, 159, 168, 207, 212, 222, 247, 262, 270, 291, 298, 338, 359, 374, 378, 403, 446, 455, 492, 527, 533, 586, 624, 636, 652, 670, 678, 730, 742, 748, 778, 795, 802, 822, 831, 838, 846, 862, 865, 891, 892, 896, 909, 926, 966, 983, 1015, 1027, 1068, 1075, 1089, 1100, 1109, 1115, 1128, 1150, 1164, 1203, 1219, 1224, 1235, 1254, 1276, 1287, 1290, 1311, 1313, 1319, 1326, 1334, 1343, 1351, 1369, 1394, 1395, 1406, 1431, 1435, 1440, 1451, 1481, 1496, 1497, 1516, 1533, 1533, 1535, 2980, 3007, 3039, 3047, 3050, 3052, 3056, 3061, 3099, 3103, 3112, 3116, 3222, 3232, 3265, 3485, 3771, 3843
Zero-point energy: 197.3 kcal/mol
Entropy at 298.15 K (vibrations below 60 cm^-1 counted as 60): 645.9 J/(mol K)
Rotational constants (GHz): 0.279, 0.130, 0.101

40
C13H18N4O2S3
O 4.511 -1.020 0.768
C 3.104 -0.829 0.864
C 2.620 0.231 -0.110
C 1.101 0.454 -0.105
C 0.845 1.714 -0.936
S -0.891 2.013 -1.406
C -1.338 3.326 -0.333
C -2.048 4.421 -0.742
S -2.386 5.427 0.598
C -1.535 4.335 1.609
N -1.051 3.284 1.011
C 0.348 -0.781 -0.669
C -0.742 -1.080 0.360
C -1.171 -2.541 0.414
O -0.079 -3.350 0.792
C -1.737 -2.989 -0.908
C -2.681 -2.297 -1.719
N -2.999 -2.933 -2.831
S -2.152 -4.321 -2.844
N -1.361 -4.141 -1.430
C -0.114 -0.563 1.656
N 0.619 0.644 1.276
H 4.937 -0.206 1.044
H 2.815 -0.552 1.880
H 2.665 -1.800 0.644
H 3.107 1.177 0.149
H 2.945 -0.042 -1.117
H 1.393 1.647 -1.875
H 1.199 2.595 -0.400
H -2.359 4.672 -1.741
H -1.428 4.519 2.666
H -0.060 -0.587 -1.662
H 1.018 -1.637 -0.749
H -1.622 -0.469 0.142
H -1.966 -2.638 1.165
H -0.107 -4.145 0.248
H -3.120 -1.335 -1.502
H -0.848 -0.332 2.428
H 0.571 -1.314 2.052
H -0.006 1.442 1.314

OCC[C@@]1(CSc2cscn2)C[C@H]([C@@H](O)c2cnsn2)CN1, C13H18N4O2S3:

Vibrational wavenumbers, cm⁻¹: 13, 20, 25, 31, 43, 47, 64, 79, 133, 137, 147, 173, 206, 219, 228, 253, 280, 298, 316, 338, 364, 374, 401, 404, 448, 463, 490, 493, 537, 562, 589, 628, 650, 670, 676, 703, 730, 739, 743, 758, 785, 826, 829, 836, 839, 863, 874, 891, 893, 894, 913, 923, 931, 961, 1008, 1022, 1032, 1061, 1082, 1104, 1106, 1112, 1129, 1142, 1148, 1166, 1190, 1201, 1226, 1231, 1247, 1260, 1277, 1280, 1291, 1316, 1317, 1323, 1342, 1346, 1358, 1385, 1393, 1396, 1402, 1432, 1444, 1451, 1453, 1474, 1495, 1497, 1498, 1525, 1528, 1530, 2958, 2981, 3019, 3032, 3037, 3051, 3055, 3072, 3082, 3086, 3119, 3124, 3218, 3230, 3265, 3498, 3605, 3788
Zero-point energy: 197.5 kcal/mol
Entropy at 298.15 K (vibrations below 60 cm^-1 counted as 60): 641.6 J/(mol K)
Rotational constants (GHz): 0.296, 0.123, 0.097

40
C13H18N4O2S3
O -1.917 2.677 -1.615
C -2.832 1.642 -1.319
C -2.683 1.119 0.103
C -1.397 0.327 0.354
C -1.332 -0.118 1.823
S -1.307 1.258 3.016
C 0.326 1.126 3.642
C 0.643 1.314 4.958
S 2.338 1.238 5.162
C 2.507 0.931 3.484
N 1.395 0.906 2.804
C -1.293 -0.938 -0.535
C -0.052 -0.730 -1.407
C 0.628 -2.041 -1.783
O -0.258 -2.892 -2.480
C 1.871 -1.784 -2.589
C 3.186 -1.564 -2.101
N 4.075 -1.315 -3.046
S 3.280 -1.362 -4.462
N 1.789 -1.697 -3.906
C 0.792 0.204 -0.550
N -0.212 1.127 -0.030
H -1.075 2.374 -1.240
H -3.832 2.054 -1.450
H -2.729 0.818 -2.037
H -2.718 1.975 0.782
H -3.534 0.474 0.342
H -0.434 -0.707 2.001
H -2.200 -0.734 2.061
H -0.027 1.479 5.783
H 3.478 0.781 3.040
H -2.191 -1.106 -1.125
H -1.153 -1.825 0.089
H -0.327 -0.210 -2.329
H 0.907 -2.565 -0.865
H -0.185 -2.673 -3.415
H 3.489 -1.592 -1.065
H 1.296 -0.360 0.248
H 1.550 0.745 -1.115
H 0.141 1.641 0.771

OCC[C@@]1(CSc2cscn2)C[C@H]([C@H](O)c2cnsn2)CN1, C13H18N4O2S3:

Vibrational wavenumbers, cm⁻¹: 23, 24, 30, 37, 54, 59, 86, 95, 102, 126, 145, 192, 217, 224, 227, 262, 278, 288, 311, 334, 341, 407, 429, 442, 478, 504, 518, 529, 548, 584, 630, 644, 655, 668, 682, 701, 729, 746, 758, 766, 788, 818, 836, 842, 849, 855, 861, 872, 886, 895, 908, 919, 931, 960, 974, 1000, 1014, 1053, 1071, 1091, 1106, 1111, 1122, 1151, 1153, 1177, 1203, 1216, 1220, 1227, 1251, 1268, 1272, 1279, 1306, 1310, 1315, 1324, 1328, 1358, 1372, 1378, 1387, 1393, 1405, 1439, 1444, 1451, 1463, 1471, 1489, 1490, 1502, 1523, 1530, 1536, 2972, 2996, 3019, 3034, 3048, 3059, 3070, 3072, 3085, 3092, 3107, 3133, 3232, 3250, 3266, 3515, 3622, 3634
Zero-point energy: 198.0 kcal/mol
Entropy at 298.15 K (vibrations below 60 cm^-1 counted as 60): 635.6 J/(mol K)
Rotational constants (GHz): 0.272, 0.146, 0.103

40
C13H18N4O2S3
O -2.232 1.467 3.352
C -1.498 2.518 2.762
C -0.229 2.017 2.084
C -0.446 1.267 0.756
C -0.721 2.302 -0.342
S -1.270 1.636 -1.950
C 0.215 1.507 -2.884
C 0.660 2.493 -3.720
S 2.065 1.983 -4.545
C 1.973 0.478 -3.728
N 0.974 0.354 -2.901
C 0.778 0.396 0.434
C 0.360 -1.030 0.789
C 1.155 -2.105 0.045
O 0.903 -2.146 -1.344
C 0.808 -3.468 0.575
C 0.154 -4.502 -0.148
N -0.064 -5.594 0.566
S 0.530 -5.310 2.052
N 1.078 -3.795 1.828
C -1.130 -1.031 0.474
N -1.574 0.306 0.895
H -2.237 0.768 2.680
H -1.234 3.209 3.562
H -2.121 3.077 2.052
H 0.452 2.855 1.905
H 0.269 1.343 2.785
H -1.542 2.955 -0.038
H 0.152 2.931 -0.511
H 0.218 3.461 -3.884
H 2.699 -0.301 -3.899
H 1.657 0.723 0.989
H 1.013 0.458 -0.626
H 0.505 -1.200 1.857
H 2.219 -1.931 0.239
H 0.921 -1.257 -1.731
H -0.149 -4.444 -1.180
H -1.278 -1.191 -0.597
H -1.671 -1.801 1.023
H -2.359 0.600 0.326

OCC[C@@]1(Cc2cccc3c2NCNC3)CC[C@@H]2CC[C@@H]2O1, C18H26N2O2:

Vibrational wavenumbers, cm⁻¹: 21, 48, 54, 64, 97, 101, 125, 135, 153, 176, 208, 224, 245, 262, 270, 314, 316, 338, 346, 359, 372, 422, 434, 465, 480, 501, 510, 532, 549, 552, 598, 642, 652, 680, 701, 742, 749, 767, 778, 800, 801, 839, 861, 874, 881, 906, 914, 929, 944, 951, 953, 959, 972, 978, 998, 1011, 1029, 1044, 1054, 1067, 1069, 1084, 1104, 1109, 1130, 1144, 1160, 1170, 1171, 1184, 1188, 1205, 1220, 1236, 1242, 1252, 1256, 1260, 1265, 1272, 1281, 1288, 1295, 1302, 1312, 1322, 1328, 1353, 1354, 1361, 1362, 1374, 1379, 1390, 1398, 1401, 1460, 1474, 1479, 1484, 1489, 1490, 1494, 1496, 1503, 1509, 1511, 1522, 1534, 1545, 1646, 1648, 2984, 3009, 3027, 3028, 3031, 3038, 3046, 3050, 3061, 3064, 3069, 3072, 3076, 3080, 3084, 3088, 3094, 3109, 3124, 3138, 3161, 3169, 3203, 3510, 3522, 3855
Zero-point energy: 265.8 kcal/mol
Entropy at 298.15 K (vibrations below 60 cm^-1 counted as 60): 595.1 J/(mol K)
Rotational constants (GHz): 0.398, 0.229, 0.160

48
C18H26N2O2
O -0.372 3.632 -2.410
C -0.913 2.320 -2.323
C 0.080 1.486 -1.540
C -0.377 0.057 -1.243
C -1.529 0.011 -0.228
C -1.321 0.725 1.083
C -1.809 2.018 1.255
C -1.699 2.686 2.469
C -1.106 2.035 3.541
C -0.611 0.742 3.411
C -0.700 0.084 2.174
N -0.243 -1.231 2.048
C 0.665 -1.681 3.096
N 0.139 -1.410 4.412
C 0.003 0.032 4.597
C -0.790 -0.716 -2.496
C 0.359 -0.836 -3.491
C 1.627 -1.310 -2.805
C 1.735 -2.752 -2.252
C 2.501 -2.170 -1.042
C 1.893 -0.800 -1.369
O 0.695 -0.670 -0.616
H -0.973 4.175 -2.920
H -1.059 1.904 -3.324
H -1.885 2.341 -1.823
H 1.011 1.469 -2.109
H 0.291 1.987 -0.595
H -1.747 -1.044 -0.038
H -2.412 0.429 -0.714
H -2.298 2.506 0.422
H -2.087 3.688 2.579
H -1.031 2.529 4.502
H 0.124 -1.403 1.120
H 1.638 -1.179 3.029
H 0.821 -2.751 2.973
H -0.776 -1.841 4.480
H -0.599 0.212 5.487
H 0.996 0.440 4.801
H -1.653 -0.240 -2.964
H -1.113 -1.708 -2.171
H 0.092 -1.525 -4.296
H 0.540 0.134 -3.959
H 2.503 -1.097 -3.419
H 2.246 -3.484 -2.873
H 0.764 -3.147 -1.958
H 3.577 -2.172 -1.209
H 2.285 -2.563 -0.050
H 2.517 0.086 -1.242

OCC[C@@]1(Cc2cccc3c2NCNC3)CC[C@@H]2CC[C@H]2O1, C18H26N2O2:

Vibrational wavenumbers, cm⁻¹: 28, 50, 59, 76, 99, 111, 127, 156, 166, 200, 214, 235, 254, 292, 314, 323, 339, 354, 375, 410, 426, 439, 456, 479, 496, 500, 526, 529, 531, 544, 556, 608, 660, 664, 686, 717, 739, 769, 792, 806, 814, 834, 852, 861, 870, 900, 906, 915, 926, 944, 954, 966, 971, 976, 979, 1003, 1031, 1049, 1064, 1074, 1089, 1100, 1107, 1111, 1138, 1141, 1148, 1154, 1174, 1181, 1188, 1202, 1215, 1230, 1236, 1239, 1248, 1258, 1262, 1272, 1279, 1287, 1295, 1309, 1329, 1332, 1345, 1354, 1365, 1370, 1379, 1387, 1404, 1410, 1429, 1436, 1452, 1472, 1480, 1483, 1486, 1490, 1491, 1492, 1504, 1505, 1511, 1514, 1520, 1530, 1642, 1645, 3010, 3026, 3028, 3035, 3039, 3042, 3043, 3048, 3050, 3073, 3077, 3084, 3089, 3090, 3094, 3097, 3101, 3113, 3136, 3149, 3161, 3166, 3202, 3497, 3525, 3799
Zero-point energy: 266.4 kcal/mol
Entropy at 298.15 K (vibrations below 60 cm^-1 counted as 60): 583.1 J/(mol K)
Rotational constants (GHz): 0.450, 0.220, 0.190

48
C18H26N2O2
O -0.103 2.986 -1.171
C -0.992 2.428 -0.216
C -1.865 1.327 -0.810
C -1.189 -0.031 -1.037
C -1.241 -0.919 0.232
C -1.005 -0.267 1.570
C -2.090 0.028 2.389
C -1.921 0.601 3.646
C -0.639 0.890 4.087
C 0.471 0.605 3.297
C 0.292 0.011 2.040
N 1.396 -0.297 1.231
C 2.714 0.002 1.777
N 2.784 1.177 2.622
C 1.861 1.002 3.739
C -1.935 -0.751 -2.193
C -1.240 -1.978 -2.815
C 0.109 -1.422 -3.201
C 1.476 -2.054 -3.560
C 2.121 -0.878 -2.752
C 0.800 -0.873 -1.980
O 0.200 0.264 -1.400
H 0.387 2.241 -1.531
H -1.635 3.245 0.108
H -0.448 2.072 0.661
H -2.238 1.704 -1.764
H -2.731 1.168 -0.163
H -0.545 -1.752 0.118
H -2.241 -1.355 0.256
H -3.087 -0.205 2.037
H -2.779 0.822 4.265
H -0.490 1.362 5.051
H 1.261 0.043 0.288
H 3.042 -0.843 2.387
H 3.405 0.105 0.943
H 2.503 1.989 2.084
H 2.285 0.243 4.403
H 1.812 1.930 4.308
H -2.931 -1.002 -1.823
H -2.073 -0.021 -2.993
H -1.133 -2.791 -2.094
H -1.831 -2.349 -3.653
H -0.037 -0.587 -3.893
H 1.731 -2.139 -4.612
H 1.639 -3.008 -3.061
H 3.041 -1.061 -2.204
H 2.221 0.005 -3.382
H 0.868 -1.671 -1.232

OCC[C@@]1(Cc2cccc3c2NCNC3)CC[C@H]2CC[C@H]2O1, C18H26N2O2:

Vibrational wavenumbers, cm⁻¹: 25, 48, 54, 65, 84, 102, 115, 150, 152, 163, 202, 230, 250, 292, 306, 314, 336, 339, 376, 391, 418, 444, 464, 466, 482, 509, 518, 535, 548, 557, 596, 646, 651, 678, 700, 724, 751, 759, 776, 793, 835, 838, 864, 874, 890, 900, 909, 919, 940, 954, 959, 967, 972, 975, 984, 1005, 1020, 1041, 1056, 1057, 1062, 1085, 1102, 1109, 1117, 1139, 1144, 1157, 1172, 1182, 1187, 1212, 1221, 1224, 1236, 1245, 1261, 1265, 1269, 1275, 1287, 1289, 1292, 1304, 1307, 1328, 1340, 1352, 1354, 1367, 1370, 1380, 1383, 1393, 1400, 1404, 1448, 1467, 1475, 1477, 1487, 1490, 1495, 1496, 1499, 1506, 1512, 1519, 1522, 1540, 1646, 1649, 2990, 3020, 3024, 3027, 3035, 3037, 3045, 3046, 3062, 3069, 3070, 3073, 3084, 3084, 3086, 3097, 3099, 3102, 3122, 3138, 3161, 3164, 3202, 3514, 3515, 3801
Zero-point energy: 266.0 kcal/mol
Entropy at 298.15 K (vibrations below 60 cm^-1 counted as 60): 590.7 J/(mol K)
Rotational constants (GHz): 0.489, 0.214, 0.182

48
C18H26N2O2
O -2.759 0.752 0.718
C -2.052 -0.391 1.174
C -1.786 -1.388 0.051
C -0.663 -1.025 -0.926
C 0.723 -1.502 -0.446
C 1.079 -1.367 1.013
C 1.026 -2.487 1.835
C 1.394 -2.429 3.175
C 1.849 -1.226 3.694
C 1.921 -0.084 2.902
C 1.516 -0.145 1.561
N 1.586 0.998 0.756
C 1.686 2.262 1.478
N 2.735 2.229 2.467
C 2.430 1.219 3.477
C -0.950 -1.661 -2.297
C -1.887 -0.781 -3.117
C -1.135 0.504 -3.431
C -1.839 1.877 -3.294
C -0.633 2.375 -2.460
C -0.185 0.918 -2.287
O -0.675 0.424 -1.046
H -2.219 1.113 0.008
H -2.689 -0.861 1.920
H -1.123 -0.102 1.670
H -2.722 -1.501 -0.501
H -1.545 -2.363 0.482
H 0.783 -2.564 -0.698
H 1.477 -0.997 -1.057
H 0.700 -3.429 1.409
H 1.343 -3.312 3.795
H 2.160 -1.166 4.730
H 0.848 1.006 0.063
H 0.753 2.498 2.005
H 1.882 3.051 0.755
H 3.601 1.985 2.002
H 3.329 1.037 4.066
H 1.685 1.637 4.159
H -0.016 -1.798 -2.849
H -1.367 -2.655 -2.125
H -2.207 -1.293 -4.024
H -2.784 -0.556 -2.538
H -0.588 0.424 -4.371
H -2.748 1.802 -2.700
H -2.058 2.417 -4.211
H -0.840 2.917 -1.538
H 0.081 2.939 -3.056
H 0.881 0.698 -2.390